## Geometry of CS[N@@]1C[C@@H]1O, C3H7NOS (calculated, gas phase, Å, at the energy minimum)

Rotational constants (GHz): 5.767, 1.921, 1.559

13
CS[N@@]1C[C@@H]1O C3H7NOS
H 1.915 -0.789 -1.117
H 1.270 -1.701 -2.495
C -1.527 0.355 0.949
N -0.487 0.348 -0.111
H 0.461 2.069 1.249
H 0.286 -0.701 1.632
H 1.067 0.065 -2.435
H -2.139 -0.532 1.055
C 1.107 -0.846 -1.843
H -2.039 1.300 1.057
O 0.641 1.301 1.799
C -0.094 0.249 1.286
S -0.461 -1.118 -1.025